Conformers, computed (gas phase, atoms numbered as in the SMILES, hydrogens last, ±0.1 kcal/mol)

OCC[C@H]1C[C@H]2[C@H](C[C@@H]1Cl)C[C@@H]2Oc1nncnc1O:

conformer,shape,ΔE (kcal/mol)
1,H21-O1-C2-C3 174°; O1-C2-C3-C4 -85°; C2-C3-C4-C5 50°; C11-C12-O13-C14 -169°; C12-O13-C14-N15 -6°; C3 on C4 axial; C12 on C6 equatorial; C11 on C7 equatorial; Cl10 on C9 axial,0.00
2,H21-O1-C2-C3 175°; O1-C2-C3-C4 171°; C2-C3-C4-C5 55°; C11-C12-O13-C14 -175°; C12-O13-C14-N15 0°; C3 on C4 axial; C12 on C6 equatorial; C11 on C7 equatorial; Cl10 on C9 axial,0.19
3,H21-O1-C2-C3 -62°; O1-C2-C3-C4 -179°; C2-C3-C4-C5 154°; C11-C12-O13-C14 -176°; C12-O13-C14-N15 1°; C3 on C4 axial; C12 on C6 equatorial; C11 on C7 equatorial; Cl10 on C9 axial,1.04
4,H21-O1-C2-C3 -67°; O1-C2-C3-C4 -79°; C2-C3-C4-C5 48°; C11-C12-O13-C14 -70°; C12-O13-C14-N15 14°; C3 on C4 axial; C12 on C6 equatorial; C11 on C7 equatorial; Cl10 on C9 axial,1.76
5,H21-O1-C2-C3 179°; O1-C2-C3-C4 55°; C2-C3-C4-C5 53°; C11-C12-O13-C14 -57°; C12-O13-C14-N15 1°; C3 on C4 axial; C12 on C6 equatorial; C11 on C7 equatorial; Cl10 on C9 axial,2.81

OCC[C@H]1C[C@H]2[C@@H](C[C@H]2Oc2nncnc2O)C[C@H]1Cl:

conformer,shape,ΔE (kcal/mol)
1,H21-O1-C2-C3 179°; O1-C2-C3-C4 54°; C2-C3-C4-C5 50°; C8-C9-O10-C11 175°; C9-O10-C11-N12 2°; C3 on C4 axial; C9 on C6 equatorial; C8 on C7 equatorial; Cl20 on C19 equatorial,0.00
2,H21-O1-C2-C3 176°; O1-C2-C3-C4 169°; C2-C3-C4-C5 53°; C8-C9-O10-C11 175°; C9-O10-C11-N12 0°; C3 on C4 axial; C9 on C6 equatorial; C8 on C7 equatorial; Cl20 on C19 equatorial,0.21
3,H21-O1-C2-C3 173°; O1-C2-C3-C4 -84°; C2-C3-C4-C5 49°; C8-C9-O10-C11 175°; C9-O10-C11-N12 0°; C3 on C4 axial; C9 on C6 equatorial; C8 on C7 equatorial; Cl20 on C19 equatorial,0.22
4,H21-O1-C2-C3 -66°; O1-C2-C3-C4 -60°; C2-C3-C4-C5 123°; C8-C9-O10-C11 176°; C9-O10-C11-N12 0°; C3 on C4 axial; C9 on C6 equatorial; C8 on C7 equatorial; Cl20 on C19 equatorial,0.62
5,H21-O1-C2-C3 -172°; O1-C2-C3-C4 -177°; C2-C3-C4-C5 123°; C8-C9-O10-C11 -81°; C9-O10-C11-N12 -1°; C3 on C4 axial; C9 on C6 equatorial; C8 on C7 equatorial; Cl20 on C19 equatorial,1.06

OCC[C@H]1C[C@H]2[C@@H](C[C@@H]1Cl)C[C@H]2Oc1nncnc1O:

conformer,shape,ΔE (kcal/mol)
1,H21-O1-C2-C3 -62°; O1-C2-C3-C4 177°; C2-C3-C4-C5 62°; C11-C12-O13-C14 175°; C12-O13-C14-N15 0°,0.00
2,H21-O1-C2-C3 59°; O1-C2-C3-C4 59°; C2-C3-C4-C5 73°; C11-C12-O13-C14 174°; C12-O13-C14-N15 1°,0.54
3,H21-O1-C2-C3 82°; O1-C2-C3-C4 -60°; C2-C3-C4-C5 178°; C11-C12-O13-C14 -72°; C12-O13-C14-N15 -2°,0.76
4,H21-O1-C2-C3 178°; O1-C2-C3-C4 179°; C2-C3-C4-C5 74°; C11-C12-O13-C14 176°; C12-O13-C14-N15 0°,1.20
5,H21-O1-C2-C3 -66°; O1-C2-C3-C4 -51°; C2-C3-C4-C5 -179°; C11-C12-O13-C14 -75°; C12-O13-C14-N15 -3°,1.22